## Computed tautomers (isolated molecules, 298.15 K, machine-learned potential, ±2 kJ/mol)

| tautomer A | tautomer B | ΔH (A to B) (kJ/mol) | ΔG (A to B) (kJ/mol) |
| --- | --- | --- | --- |
| COC(=O)CC#CCCc1ccccc1 | COC(O)=CC#CCCc1ccccc1 | 69.1 | 71.1 |
| COC(=O)CC#CCN | COC(O)=CC#CCN | 77.6 | 77.5 |
| COC(=O)CC#CCN(C)C | COC(O)=CC#CCN(C)C | 72.3 | 75.5 |
| COC(=O)CC#CCNC(C)=O | COC(O)=CC#CCN=C(C)O | 127.7 | 133.1 |
| COC(=O)CC#CCNC(C)=O | COC(=O)CC#CCN=C(C)O | 49.5 | 54.9 |
| COC(=O)CC#CCNC(C)=O | COC(O)=CC#CCNC(C)=O | 65.1 | 71.8 |
| COC(=O)CC#CCNC(C)=O | C=C(O)NCC#CC=C(O)OC | 181.6 | 185.4 |
| COC(=O)CC#CCO | COC(O)=CC#CCO | 70.5 | 73.3 |
| COC(=O)CC#CCOC(C)=O | COC(O)=CC#CCOC(C)=O | 62.4 | 65.9 |
| COC(=O)CC#CCOC(C)=O | C=C(O)OCC#CC=C(O)OC | 182.8 | 186.5 |
| COC(=O)CC#CCOC(C)=O | C=C(O)OCC#CCC(=O)OC | 107.9 | 111.7 |
| COC(=O)CC#CCS | COC(O)=CC#CCS | 70.6 | 73.8 |
| COC(=O)CC#CCSC | COC(O)=CC#CCSC | 78.1 | 76.9 |
| COCC#CCC(N)=O | COCC#CCC(=N)O | 50.5 | 52.2 |
| COCC#CCC(N)=O | COCC#CC=C(N)O | 64.5 | 65.9 |
| COCC#CCC=O | COCC#CC=CO | 3.4 | 6.6 |
| COCC#CCNC(C)=O | C=C(O)NCC#CCOC | 99.9 | 106.7 |
| COCC#CCNC(C)=O | COCC#CCN=C(C)O | 52.3 | 56.1 |
| CS(=O)(=O)CC#CCC(N)=O | CS(=O)(=O)CC#CCC(=N)O | 58.2 | 58.3 |
| CS(=O)(=O)CC#CCC(N)=O | CS(=O)(=O)CC#CC=C(N)O | 64.3 | 65.2 |